Proton affinities (computed, gas phase, 298.15 K, ±0.4 kcal/mol):

**N#CC=CCC=O**

ion formed: atom; proton affinity (kcal/mol)
- [NH+]#CC=CCC=O: N; 193.0
- N#CC=CCC=[OH+]: O; 185.9

**Fc1cncc(S)c1**

- Fc1c[nH+]cc(S)c1: N; 215.0
- Fc1cncc([SH2+])c1: S; 177.8

**NC1CNCO1**

- NC1C[NH2+]CO1: N; 218.0
- [NH3+]C1CNCO1: N; 213.7

**CSCCN**

- CSCC[NH3+]: N; 221.8
- C[SH+]CCN: S; 206.5

**BrC1CNCCO1**

- BrC1C[NH2+]CCO1: N; 217.4
- BrC1CNCC[OH+]1: O; 186.5